## Calculated isomers (gas phase, 298.15 K, ±1.4 kJ/mol)

### C10H11N5OS

isomer: ΔH relative to the lowest isomer listed (kJ/mol)
C=C/C(=C\N)[C@@H]1Sc2nn(C#N)nc2C[C@@H]1O: 8.3
C=C/C(=C\N)[C@@H]1Sc2nn(C#N)nc2C[C@H]1O: 6.1
C=C/C(=C/N)[C@@H]1Sc2nn(C#N)nc2C[C@H]1O: 0.2
C=C/C(=C/N)[C@@H]1Sc2nn(C#N)nc2C[C@@H]1O: 0.0

### C13H13FOS

C=C[C@@H](S/C=C\c1ccc(F)cc1)C(C)=O: 3.7
C=C[C@@H](S/C=C/c1ccc(F)cc1)C(C)=O: 0.0

### C8H9NO

N#CCC1=C[C@@H]([C@H]2CO2)C1: 108.8
CC#CCC(=O)CCC#N: 0.0

### C6H6O3

O=CCC#CCC(=O)O: 143.7
CC(=O)O/C=C\C=C=O: 103.4
CC(=O)C=C=CC(=O)O: 99.0
C=C[C@@H]1CC(=O)OC1=O: 0.0